Bond dissociation enthalpy by substituent, calculated (isolated molecules, 298.15 K, ±0.6 kcal/mol)

substituent: molecule; product; bond dissociation enthalpy (kcal/mol)
dimethylamino: CN(C)c1ccc2cc(N(C)C)oc2c1; CN(C)c1ccc2[c]c(N(C)C)oc2c1 + [H]; 120.4
amino: CN(C)c1cc2ccc(N)cc2o1; CN(C)c1[c]c2ccc(N)cc2o1 + [H]; 120.4
tert-butyl: CN(C)c1cc2ccc(C(C)(C)C)cc2o1; CN(C)c1[c]c2ccc(C(C)(C)C)cc2o1 + [H]; 120.4
isopropyl: CC(C)c1ccc2cc(N(C)C)oc2c1; CC(C)c1ccc2[c]c(N(C)C)oc2c1 + [H]; 120.4
cyclopropyl: CN(C)c1cc2ccc(C3CC3)cc2o1; CN(C)c1[c]c2ccc(C3CC3)cc2o1 + [H]; 120.4
methyl: Cc1ccc2cc(N(C)C)oc2c1; Cc1ccc2[c]c(N(C)C)oc2c1 + [H]; 120.4
ethyl: CCc1ccc2cc(N(C)C)oc2c1; CCc1ccc2[c]c(N(C)C)oc2c1 + [H]; 120.4
methoxy: COc1ccc2cc(N(C)C)oc2c1; COc1ccc2[c]c(N(C)C)oc2c1 + [H]; 120.5
aminomethyl: CN(C)c1cc2ccc(CN)cc2o1; CN(C)c1[c]c2ccc(CN)cc2o1 + [H]; 120.5
H: CN(C)c1cc2ccccc2o1; CN(C)c1[c]c2ccccc2o1 + [H]; 120.5
acetamido: CC(=O)Nc1ccc2cc(N(C)C)oc2c1; CC(=O)Nc1ccc2[c]c(N(C)C)oc2c1 + [H]; 120.5
hydroxy: CN(C)c1cc2ccc(O)cc2o1; CN(C)c1[c]c2ccc(O)cc2o1 + [H]; 120.5
phenyl: CN(C)c1cc2ccc(-c3ccccc3)cc2o1; CN(C)c1[c]c2ccc(-c3ccccc3)cc2o1 + [H]; 120.5
vinyl: C=Cc1ccc2cc(N(C)C)oc2c1; C=Cc1ccc2[c]c(N(C)C)oc2c1 + [H]; 120.6
hydroxymethyl: CN(C)c1cc2ccc(CO)cc2o1; CN(C)c1[c]c2ccc(CO)cc2o1 + [H]; 120.6
acetoxy: CC(=O)Oc1ccc2cc(N(C)C)oc2c1; CC(=O)Oc1ccc2[c]c(N(C)C)oc2c1 + [H]; 120.6
mercapto: CN(C)c1cc2ccc(S)cc2o1; CN(C)c1[c]c2ccc(S)cc2o1 + [H]; 120.6
methylthio: CSc1ccc2cc(N(C)C)oc2c1; CSc1ccc2[c]c(N(C)C)oc2c1 + [H]; 120.6
fluoro: CN(C)c1cc2ccc(F)cc2o1; CN(C)c1[c]c2ccc(F)cc2o1 + [H]; 120.7
methoxycarbonyl: COC(=O)c1ccc2cc(N(C)C)oc2c1; COC(=O)c1ccc2[c]c(N(C)C)oc2c1 + [H]; 120.7
ethynyl: C#Cc1ccc2cc(N(C)C)oc2c1; C#Cc1ccc2[c]c(N(C)C)oc2c1 + [H]; 120.7
carbamoyl: CN(C)c1cc2ccc(C(N)=O)cc2o1; CN(C)c1[c]c2ccc(C(N)=O)cc2o1 + [H]; 120.7
acetyl: CC(=O)c1ccc2cc(N(C)C)oc2c1; CC(=O)c1ccc2[c]c(N(C)C)oc2c1 + [H]; 120.7
chloro: CN(C)c1cc2ccc(Cl)cc2o1; CN(C)c1[c]c2ccc(Cl)cc2o1 + [H]; 120.7
carboxy: CN(C)c1cc2ccc(C(=O)O)cc2o1; CN(C)c1[c]c2ccc(C(=O)O)cc2o1 + [H]; 120.7
bromo: CN(C)c1cc2ccc(Br)cc2o1; CN(C)c1[c]c2ccc(Br)cc2o1 + [H]; 120.8
formyl: CN(C)c1cc2ccc(C=O)cc2o1; CN(C)c1[c]c2ccc(C=O)cc2o1 + [H]; 120.8
trifluoromethyl: CN(C)c1cc2ccc(C(F)(F)F)cc2o1; CN(C)c1[c]c2ccc(C(F)(F)F)cc2o1 + [H]; 120.8
methylsulfonyl: CN(C)c1cc2ccc(S(C)(=O)=O)cc2o1; CN(C)c1[c]c2ccc(S(C)(=O)=O)cc2o1 + [H]; 120.9
cyano: CN(C)c1cc2ccc(C#N)cc2o1; CN(C)c1[c]c2ccc(C#N)cc2o1 + [H]; 120.9
nitro: CN(C)c1cc2ccc([N+](=O)[O-])cc2o1; CN(C)c1[c]c2ccc([N+](=O)[O-])cc2o1 + [H]; 121.0

silyl: O=CCC([SiH3])CCc1ccccc1; [CH]=O + [CH2]C([SiH3])CCc1ccccc1; 80.3
H: O=CCCCCc1ccccc1; [CH]=O + [CH2]CCCc1ccccc1; 83.7
acetoxy: CC(=O)OC(CC=O)CCc1ccccc1; [CH2]C(CCc1ccccc1)OC(C)=O + [CH]=O; 84.0
2-oxopropyl: CC(=O)CC(CC=O)CCc1ccccc1; [CH2]C(CCc1ccccc1)CC(C)=O + [CH]=O; 84.1
amino: NC(CC=O)CCc1ccccc1; [CH2]C(N)CCc1ccccc1 + [CH]=O; 84.8
hydroxy: O=CCC(O)CCc1ccccc1; [CH]=O + [CH2]C(O)CCc1ccccc1; 86.2

4-methoxyphenyl: COc1ccc(NC(C)C(=O)O)cc1; C[CH]Nc1ccc(OC)cc1 + O=[C]O; 83.1
4-pyridyl: CC(Nc1ccncc1)C(=O)O; C[CH]Nc1ccncc1 + O=[C]O; 83.6
2-furyl: CC(Nc1ccco1)C(=O)O; C[CH]Nc1ccco1 + O=[C]O; 84.4
H: CC(N)C(=O)O; C[CH]N + O=[C]O; 85.5
ethynyl: C#CNC(C)C(=O)O; C#CN[CH]C + O=[C]O; 85.6
methoxycarbonyl: COC(=O)NC(C)C(=O)O; C[CH]NC(=O)OC + O=[C]O; 86.3